# Calculated bonds broken and formed (isolated molecules, 298.15 K, bond dissociation enthalpies in kcal/mol, ±0.6 kcal/mol)

CC(=O)CC#CCNC(C)=O + CCl -> CC(C)=O + CC(=O)NCC#CCCl: ΔH 0.8 kcal/mol
  broken: C-C in CC(=O)CC#CCNC(C)=O 71.4, C-Cl in CCl 83.6
  formed: C-C in CC(C)=O 84.2, C-Cl in CC(=O)NCC#CCCl 70.0

Clc1ccc(C=CCC2CC2)cc1 + S -> SC=Cc1ccc(Cl)cc1 + CC1CC1: ΔH 4.2 kcal/mol
  broken: C-C in Clc1ccc(C=CCC2CC2)cc1 98.3, S-H in S 90.9
  formed: C-S in SC=Cc1ccc(Cl)cc1 86.5, C-H in CC1CC1 98.5

FC(F)(F)c1cccnc1-c1ccc(Cl)cc1 + F -> Fc1ccc(Cl)cc1 + FC(F)(F)c1cccnc1: ΔH 13.5 kcal/mol
  broken: C-C in FC(F)(F)c1cccnc1-c1ccc(Cl)cc1 111.6, F-H in F 136.3
  formed: C-F in Fc1ccc(Cl)cc1 126.4, C-H in FC(F)(F)c1cccnc1 108.0

O=C(C=CCF)OCc1ccc([N+](=O)[O-])cc1 + F -> O=[N+]([O-])c1ccc(CF)cc1 + O=C(O)C=CCF: ΔH 4.5 kcal/mol
  broken: C-O in O=C(C=CCF)OCc1ccc([N+](=O)[O-])cc1 76.0, F-H in F 136.3
  formed: C-F in O=[N+]([O-])c1ccc(CF)cc1 97.9, O-H in O=C(O)C=CCF 109.9